Conformers of CC(C)(C)c1cccc(OCS)c1, computed (gas phase, atoms numbered as in the SMILES, hydrogens last, machine-learned potential, ±0.004 eV)

conformer,shape,ΔE (eV)
1,C1-C2-C5-C6 -3°; C8-C9-O10-C11 178°; C9-O10-C11-S12 75°; O10-C11-S12-H28 72°,0.000
2,C1-C2-C5-C6 -2°; C8-C9-O10-C11 -171°; C9-O10-C11-S12 75°; O10-C11-S12-H28 -74°,0.009
3,C1-C2-C5-C6 0°; C8-C9-O10-C11 -3°; C9-O10-C11-S12 76°; O10-C11-S12-H28 74°,0.012
4,C1-C2-C5-C6 120°; C8-C9-O10-C11 -174°; C9-O10-C11-S12 -180°; O10-C11-S12-H28 -70°,0.061
5,C1-C2-C5-C6 151°; C8-C9-O10-C11 -3°; C9-O10-C11-S12 -179°; O10-C11-S12-H28 71°,0.085